## Electron affinities of radicals (calculated, gas phase, 298.15 K, from a machine-learned potential, ±3 kJ/mol)

radical: anion, electron affinity (kJ/mol)
CP(C[N]C(=O)C1CCCNc2nonc21)c1cc[nH]n1: CP(C[N-]C(=O)C1CCCNc2nonc21)c1cc[nH]n1, 298.1
CP(CNC(=O)[C]1CCCNc2nonc21)c1cc[nH]n1: CP(CNC(=O)[C-]1CCCNc2nonc21)c1cc[nH]n1, 218.9
CP(CNC(=O)C1CCC[N]c2nonc21)c1cc[nH]n1: CP(CNC(=O)C1CCC[N-]c2nonc21)c1cc[nH]n1, 251.3
CP(CNC(=O)C1CCCNc2nonc21)C1=N[N]C=C1: CP(CNC(=O)C1CCCNc2nonc21)c1cc[n-]n1, 343.0
CP(C[N]Cc1cnnc2nn[nH]c12)c1cnnnc1: CP(C[N-]Cc1cnnc2nn[nH]c12)c1cnnnc1, 268.9
CP(CNCc1cnnc2c1[N]N=N2)c1cnnnc1: CP(CNCc1cnnc2nn[n-]c12)c1cnnnc1, 438.1